**Reaction enthalpies from bond strengths, computed (gas phase, 298.15 K, bond dissociation enthalpies in kcal/mol, machine-learned potential, ±0.5 kcal/mol)**

C=CCCN=NC + S → C=CCS + CN=NC: ΔH 4.7 kcal/mol
  broken: C-C in C=CCCN=NC 63.2, S-H in S 90.9
  formed: C-S in C=CCS 60.4, C-H in CN=NC 89.0

CN=NCC(C)=O + ClCl → Cl + CN=NCC(=O)CCl: ΔH -24.3 kcal/mol
  broken: H-C in CN=NCC(C)=O 95.9, Cl-Cl in ClCl 57.8
  formed: H-Cl in Cl 103.0, C-Cl in CN=NCC(=O)CCl 75.0